# Reaction thermochemistry, computed (isolated molecules, 298.15 K, ±0.02 eV)

| reaction | type | reaction enthalpy (eV) |
| --- | --- | --- |
| CC(CC[N+](=O)[O-])OO + ClCl = O=[N+]([O-])CCC(CCl)OO + Cl | chlorination of a saturated carbon | -1.133 |
| CC(CC[N+](=O)[O-])OO + C = CC(C)OO + CC[N+](=O)[O-] | exchange of groups with methane | 0.180 |
| CC(CC[N+](=O)[O-])OO + [H][H] = CC(O)CC[N+](=O)[O-] + O | reduction of the hydroperoxide with hydrogen | -3.249 |
| CC(CC[N+](=O)[O-])OO = CC(=O)CC[N+](=O)[O-] + O | loss of water from the hydroperoxide | -2.642 |
| CC(CC[N+](=O)[O-])OO + ClCl = CC(Cl)(CC[N+](=O)[O-])OO + Cl | chlorination of a saturated carbon | -1.406 |
| CC(CC[N+](=O)[O-])OO + CSC = CC(O)CC[N+](=O)[O-] + CS(C)=O | oxidation of dimethyl sulfide by the hydroperoxide | -1.926 |
| CC(CC[N+](=O)[O-])OO + 3 [H][H] = CC(CCN)OO + 2 O | reduction of the nitro group with hydrogen | -4.525 |
| COC=CC(F)F + [H][H] = COCCC(F)F | hydrogenation of the C=C bond | -1.162 |
| COC=CC(F)F + O = COCC(O)C(F)F | addition of water to the C=C bond | -0.279 |
| COC=CC(F)F + C = CC=COC + FCF | exchange of groups with methane | 0.377 |
| COC=CC(F)F + ClCl = FC(F)C=COCCl + Cl | chlorination of a saturated carbon | -1.207 |
| COC=CC(F)F + C = C=COC + CC(F)F | exchange of groups with methane | 0.085 |
| COC=CC(F)F + Cl = COC(Cl)CC(F)F | addition of hydrogen chloride to the C=C bond | -0.698 |
| COC=CC(F)F + O = COC(O)CC(F)F | addition of water to the C=C bond | -0.685 |
| COC=CC(F)F + Br = COC(Br)CC(F)F | addition of hydrogen bromide to the C=C bond | -0.764 |
| CCCP + ClCl = PCCCCl + Cl | chlorination of a saturated carbon | -1.246 |
| CCCP + C = CC + CCP | exchange of groups with methane | 0.126 |
| CCCP + ClCl = CCC(P)Cl + Cl | chlorination of a saturated carbon | -1.242 |
| COCC1CCCC1 + C = CC1CCCC1 + COC | exchange of groups with methane | 0.243 |
| COCC1CCCC1 + ClCl = COCC1(Cl)CCCC1 + Cl | chlorination of a saturated carbon | -1.467 |
| COCC1CCCC1 + ClCl = COCC1CCCC1Cl + Cl | chlorination of a saturated carbon | -1.416 |
| FC(F)C1CCCC1 + C = CC1CCCC1 + FCF | exchange of groups with methane | 0.416 |
| FC(F)C1CCCC1 + ClCl = FC(F)(Cl)C1CCCC1 + Cl | chlorination of a saturated carbon | -1.323 |
| FC(F)C1CCCC1 + ClCl = FC(F)C1(Cl)CCCC1 + Cl | chlorination of a saturated carbon | -1.318 |
| FC1CC(S)CO1 + ClCl = FC1CC(S)C(Cl)O1 + Cl | chlorination of a saturated carbon | -1.406 |
| FC1CC(S)CO1 + ClCl = FC1OCC(S)C1Cl + Cl | chlorination of a saturated carbon | -1.234 |
| O=C(O)c1cncs1 + ClCl = O=C(O)c1scnc1Cl + Cl | chlorination of the aromatic ring | -1.100 |
| O=C(O)c1cncs1 = c1cscn1 + O=C=O | loss of carbon dioxide | -0.255 |
| O=C(O)c1cncs1 + CN = CNC(=O)c1cncs1 + O | condensation of the acid with methylamine | -0.285 |
| O=C(O)c1cncs1 + CO = COC(=O)c1cncs1 + O | esterification with methanol | -0.226 |
| O=C(O)c1cncs1 + O[N+](=O)[O-] = O=C(O)c1scnc1[N+](=O)[O-] + O | nitration of the aromatic ring with nitric acid | -0.907 |
| O=C(O)c1cncs1 + ClCl = O=C(O)c1cnc(Cl)s1 + Cl | chlorination of the aromatic ring | -1.154 |
| O=C(O)c1cncs1 + C = Cc1cncs1 + O=CO | exchange of groups with methane | 0.346 |
| O=C(O)c1cncs1 + O[N+](=O)[O-] = O=C(O)c1cnc([N+](=O)[O-])s1 + O | nitration of the aromatic ring with nitric acid | -0.953 |
| CC(=O)C(F)F + C = CC + O=CC(F)F | exchange of groups with methane | 0.498 |
| CC(=O)C(F)F + CO = COC(C)(O)C(F)F | addition of methanol to the carbonyl group | -0.564 |
| CC(=O)C(F)F + [H][H] = CC(O)C(F)F | hydrogenation of the C=O bond | -0.898 |
| CC(=O)C(F)F + O = CC(O)(O)C(F)F | hydration of the carbonyl group | -0.414 |
| CC(=O)C(F)F + CN = CN=C(C)C(F)F + O | imine formation with methylamine | -0.200 |
| CC(=O)C(F)F + C#N = CC(O)(C#N)C(F)F | addition of hydrogen cyanide to the carbonyl group | -0.572 |
| CC(=O)C(F)F + C = CC(C)=O + FCF | exchange of groups with methane | 0.057 |
| CC(=O)C(F)F + NO = CC(=NO)C(F)F + O | oxime formation | -0.624 |